Calculated isomers (isolated molecules, 298.15 K)

C5H9NO3 (±0.19 kcal/mol):

{"isomer": "COCC(=O)/C=C(\\N)O", "enthalpy_above_the_lowest_of_these_kcal_per_mol": 5.6}
{"isomer": "COCC(=O)/C=C(/N)O", "enthalpy_above_the_lowest_of_these_kcal_per_mol": 0.0}

C7H11NO2 (±0.2 kcal/mol):

{"isomer": "C=C(C)CO/C=C\\C(N)=O", "enthalpy_above_the_lowest_of_these_kcal_per_mol": 0.5}
{"isomer": "C=C(C)CO/C=C/C(N)=O", "enthalpy_above_the_lowest_of_these_kcal_per_mol": 0.0}

C12H25BO3 (±0.7 kcal/mol):

{"isomer": "CO[C@H](C[C@H]1CCC[C@@H]1C(C)(C)C)B(O)O", "enthalpy_above_the_lowest_of_these_kcal_per_mol": 1.9}
{"isomer": "CC(C)(C)OB(O)[C@](C)(CO)C1CCCC1", "enthalpy_above_the_lowest_of_these_kcal_per_mol": 0.0}

C8H12F2O (±0.2 kcal/mol):

{"isomer": "COC/C=C\\[C@H]1C[C@H]1C(F)F", "enthalpy_above_the_lowest_of_these_kcal_per_mol": 1.6}
{"isomer": "COC/C=C\\[C@H]1C[C@@H]1C(F)F", "enthalpy_above_the_lowest_of_these_kcal_per_mol": 0.8}
{"isomer": "COC/C=C/[C@H]1C[C@H]1C(F)F", "enthalpy_above_the_lowest_of_these_kcal_per_mol": 0.2}
{"isomer": "COC/C=C/[C@H]1C[C@@H]1C(F)F", "enthalpy_above_the_lowest_of_these_kcal_per_mol": 0.0}

C11H5F3 (±0.6 kcal/mol):

{"isomer": "C#Cc1cccc(C#CC(F)(F)F)c1", "enthalpy_above_the_lowest_of_these_kcal_per_mol": 3.3}
{"isomer": "C#Cc1ccc(C#C)c(C(F)(F)F)c1", "enthalpy_above_the_lowest_of_these_kcal_per_mol": 0.0}

C9H9NO3 (±0.2 kcal/mol):

{"isomer": "O=[N+]([O-])C/C=C\\c1cccc(O)c1", "enthalpy_above_the_lowest_of_these_kcal_per_mol": 0.7}
{"isomer": "O=[N+]([O-])C/C=C/c1cccc(O)c1", "enthalpy_above_the_lowest_of_these_kcal_per_mol": 0.0}

C5H11Br (±0.3 kcal/mol):

{"isomer": "CCCCCBr", "enthalpy_above_the_lowest_of_these_kcal_per_mol": 5.7}
{"isomer": "CC[C@H](C)CBr", "enthalpy_above_the_lowest_of_these_kcal_per_mol": 4.0}
{"isomer": "CCC(Br)CC", "enthalpy_above_the_lowest_of_these_kcal_per_mol": 2.6}
{"isomer": "CC(C)(C)CBr", "enthalpy_above_the_lowest_of_these_kcal_per_mol": 1.2}
{"isomer": "CCC(C)(C)Br", "enthalpy_above_the_lowest_of_these_kcal_per_mol": 0.0}

C6H7N3O2S (±0.5 kcal/mol):

{"isomer": "CSc1cnnc(C)c1[N+](=O)[O-]", "enthalpy_above_the_lowest_of_these_kcal_per_mol": 113.1}
{"isomer": "C=C[C@H](CO)C(=O)c1nnsn1", "enthalpy_above_the_lowest_of_these_kcal_per_mol": 63.2}
{"isomer": "CNc1cnsc1C(=O)NC=O", "enthalpy_above_the_lowest_of_these_kcal_per_mol": 14.4}
{"isomer": "NC(=O)CC(=O)Nc1cncs1", "enthalpy_above_the_lowest_of_these_kcal_per_mol": 0.0}